Bonds broken and formed, computed (gas phase, 298.15 K, bond dissociation enthalpies in kJ/mol, ±2 kJ/mol):

CP(C)C1CCCC1 (dimethylphosphinocyclopentane) + Cl (hydrogen chloride) → CP(C)C1CCC(Cl)C1 + [H][H] (hydrogen): ΔH 52.5 kJ/mol
  broken: C-H in CP(C)C1CCCC1 (dimethylphosphinocyclopentane) 402.4, Cl-H in Cl (hydrogen chloride) 431.1
  formed: C-Cl in CP(C)C1CCC(Cl)C1 345.6, H-H in [H][H] (hydrogen) 435.4

ClC1CCCC1 (chlorocyclopentane) + Cl (hydrogen chloride) → ClC1CCC(Cl)C1 + [H][H] (hydrogen): ΔH 58.1 kJ/mol
  broken: C-H in ClC1CCCC1 (chlorocyclopentane) 405.1, Cl-H in Cl (hydrogen chloride) 431.1
  formed: C-Cl in ClC1CCC(Cl)C1 342.7, H-H in [H][H] (hydrogen) 435.4

FC1CCC(C2CC2)C1 + [H][H] (hydrogen) → FC1CCCC1 (fluorocyclopentane) + C1CC1 (cyclopropane): ΔH -24.7 kJ/mol
  broken: C-C in FC1CCC(C2CC2)C1 398.6, H-H in [H][H] (hydrogen) 435.4
  formed: C-H in FC1CCCC1 (fluorocyclopentane) 404.0, C-H in C1CC1 (cyclopropane) 454.7

FCC1CCCC1 (fluoromethylcyclopentane) + ClCl (chlorine) → FCCl + ClC1CCCC1 (chlorocyclopentane): ΔH -91.9 kJ/mol
  broken: C-C in FCC1CCCC1 (fluoromethylcyclopentane) 370.0, Cl-Cl in ClCl (chlorine) 242.0
  formed: C-Cl in FCCl 355.1, C-Cl in ClC1CCCC1 (chlorocyclopentane) 348.8

N#CC1CCC(Br)C1 + ClCl (chlorine) → Cl (hydrogen chloride) + N#CC1CCC(Cl)(Br)C1: ΔH -112.8 kJ/mol
  broken: H-C in N#CC1CCC(Br)C1 404.5, Cl-Cl in ClCl (chlorine) 242.0
  formed: H-Cl in Cl (hydrogen chloride) 431.1, C-Cl in N#CC1CCC(Cl)(Br)C1 328.2

N#CC1CCC(F)C1 + C (methane) → CC#N (acetonitrile) + FC1CCCC1 (fluorocyclopentane): ΔH 13.3 kJ/mol
  broken: C-C in N#CC1CCC(F)C1 491.0, C-H in C (methane) 438.0
  formed: C-C in CC#N (acetonitrile) 511.7, C-H in FC1CCCC1 (fluorocyclopentane) 404.0